Tautomeric equilibria, computed (isolated molecules, 298.15 K, from a machine-learned potential, ±0.7 kcal/mol):

tautomer A: tautomer B | ΔH (A to B) (kcal/mol) | ΔG (A to B) (kcal/mol)
- C=C(O)c1ccc([Si](C)(C)C=C(N)O)cc1: CC(=O)c1ccc([Si](C)(C)CC(N)=O)cc1 | -32.0 | -32.7
- C=C(O)c1ccc([Si](C)(C)CC(N)=O)cc1: CC(=O)c1ccc([Si](C)(C)CC(N)=O)cc1 | -11.9 | -12.4
- CC(=O)c1ccc([Si](C)(C)CC(=N)O)cc1: CC(=O)c1ccc([Si](C)(C)CC(N)=O)cc1 | -12.2 | -12.7
- CC(=O)c1ccc([Si](C)(C)C=C(N)O)cc1: CC(=O)c1ccc([Si](C)(C)CC(N)=O)cc1 | -20.2 | -20.3